# Bond strengths (computed, gas phase, 298.15 K, some bonds left out, machine-learned potential, ±0.02 eV)

## OB(O)C1C=C1C1CC1

bond,radicals formed,bond dissociation enthalpy (eV)
B-O,hydroxyl radical ([OH]) + O[B]C1C=C1C1CC1,6.479
O-H,[O]B(O)C1C=C1C1CC1 + hydrogen atom ([H]),4.908
C-C,OB(O)C1[C]=C1 + [CH]1CC1,4.786
C-H,OB(O)C1C=C1C1[CH]C1 + hydrogen atom ([H]),4.722
C-H,OB(O)C1[C]=C1C1CC1 + hydrogen atom ([H]),4.625
C-B,O[B]O + [CH]1C=C1C1CC1,4.432
C-H,OB(O)C1C=C1[C]1CC1 + hydrogen atom ([H]),4.091
C-H,OB(O)[C]1C=C1C1CC1 + hydrogen atom ([H]),3.863

## OC1CCNC(F)C1

bond,radicals formed,bond dissociation enthalpy (eV)
C-F,OC1C[CH]NCC1 + fluorine atom ([F]),4.759
O-H,[O]C1CCNC(F)C1 + hydrogen atom ([H]),4.471
C-H,OC1[CH]CNC(F)C1 + hydrogen atom ([H]),4.234
C-H,OC1[CH]C(F)NCC1 + hydrogen atom ([H]),4.201
N-H,OC1CC[N]C(F)C1 + hydrogen atom ([H]),4.112
C-H,OC1CCN[C](F)C1 + hydrogen atom ([H]),4.103
C-H,OC1C[CH]NC(F)C1 + hydrogen atom ([H]),3.995
C-O,hydroxyl radical ([OH]) + FC1C[CH]CCN1,3.987
C-H,O[C]1CCNC(F)C1 + hydrogen atom ([H]),3.937

## C=CCCC(C)C(=O)O

bond,radicals formed,bond dissociation enthalpy (eV)
C-H,[CH]=CCCC(C)C(=O)O + hydrogen atom ([H]),4.834
C-O,C=CCCC(C)[C]=O + hydroxyl radical ([OH]),4.741
O-H,C=CCCC(C)C([O])=O + hydrogen atom ([H]),4.733
C-H,C=[C]CCC(C)C(=O)O + hydrogen atom ([H]),4.692
C-H,[CH2]C(CCC=C)C(=O)O + hydrogen atom ([H]),4.471
C-C,vinyl radical ([CH]=C) + [CH2]CC(C)C(=O)O,4.369
C-H,C=CC[CH]C(C)C(=O)O + hydrogen atom ([H]),4.340
C-C,C=CCC[CH]C + O=[C]O,3.971
C-H,C=CCC[C](C)C(=O)O + hydrogen atom ([H]),3.934
C-H,C=C[CH]CC(C)C(=O)O + hydrogen atom ([H]),3.736
C-C,C=CCC[CH]C(=O)O + methyl radical ([CH3]),3.609
C-C,[CH2]CC=C + C[CH]C(=O)O,3.571
C-C,allyl radical ([CH2]C=C) + [CH2]C(C)C(=O)O,3.278

## O=C(O)C(F)C(=O)O

bond,radicals formed,bond dissociation enthalpy (eV)
O-H,[O]C(=O)C(F)C(=O)O + hydrogen atom ([H]),4.835
C-O,O=[C]C(F)C(=O)O + hydroxyl radical ([OH]),4.655
C-F,O=C(O)[CH]C(=O)O + fluorine atom ([F]),4.185
C-H,O=C(O)[C](F)C(=O)O + hydrogen atom ([H]),3.768
C-C,O=[C]O + O=C(O)[CH]F,3.405

## Nc1cnc(O)nc1

bond,radicals formed,bond dissociation enthalpy (eV)
C-O,Nc1cn[c]nc1 + hydroxyl radical ([OH]),5.064
C-H,Nc1[c]nc(O)nc1 + hydrogen atom ([H]),4.611
C-N,amino radical ([NH2]) + Oc1nc[c]cn1,4.531
O-H,Nc1cnc([O])nc1 + hydrogen atom ([H]),4.011
N-H,[NH]c1cnc(O)nc1 + hydrogen atom ([H]),3.887

## C1CC2CCCC2C1

bond,radicals formed,bond dissociation enthalpy (eV)
C-H,[CH]1CC2CCCC2C1 + hydrogen atom ([H]),4.305
C-H,[CH]1CCC2CCCC12 + hydrogen atom ([H]),4.253
C-H,C1C[C]2CCCC2C1 + hydrogen atom ([H]),4.222

## CCc1coc(Br)c1

bond,radicals formed,bond dissociation enthalpy (eV)
C-H,CCc1[c]c(Br)oc1 + hydrogen atom ([H]),5.235
C-H,CCc1[c]oc(Br)c1 + hydrogen atom ([H]),5.223
C-C,ethyl radical ([CH2]C) + Brc1c[c]co1,4.749
C-H,[CH2]Cc1coc(Br)c1 + hydrogen atom ([H]),4.409
C-H,C[CH]c1coc(Br)c1 + hydrogen atom ([H]),3.845
C-Br,CCc1c[c]oc1 + bromine atom ([Br]),3.725
C-C,methyl radical ([CH3]) + [CH2]c1coc(Br)c1,3.410

## CP(C)C1CC1=O

bond,radicals formed,bond dissociation enthalpy (eV)
C-H,[CH2]P(C)C1CC1=O + hydrogen atom ([H]),4.250
C-H,CP(C)[C]1CC1=O + hydrogen atom ([H]),4.031
C-P,methyl radical ([CH3]) + C[P]C1CC1=O,3.201